A molecule relaxed and distorted, calculated positions (Å). Atoms in the order of the SMILES, hydrogens last

O=C(OCCF)OCCCl

Relaxed:
O1: at (0.079, 0.318, -0.966)
C2: at (-0.026, -0.097, 0.161)
O3: at (-0.822, -1.083, 0.562)
C4: at (-1.611, -1.674, -0.479)
C5: at (-2.821, -0.845, -0.808)
F6: at (-3.699, -0.845, 0.261)
O7: at (0.641, 0.351, 1.224)
C8: at (1.533, 1.444, 0.961)
C9: at (2.830, 0.924, 0.383)
Cl10: at (3.956, 2.290, 0.198)
H11: at (-1.913, -2.639, -0.083)
H12: at (-1.003, -1.806, -1.373)
H13: at (-3.333, -1.278, -1.668)
H14: at (-2.547, 0.184, -1.027)
H15: at (1.702, 1.909, 1.927)
H16: at (1.066, 2.150, 0.280)
H17: at (3.293, 0.202, 1.048)
H18: at (2.674, 0.490, -0.598)

0.527 eV higher:
O1: at (0.079, 0.318, -0.966)
C2: at (-0.017, -0.064, 0.070)
O3: at (-0.822, -1.083, 0.562)
C4: at (-1.611, -1.674, -0.479)
C5: at (-2.821, -0.845, -0.808)
F6: at (-3.699, -0.845, 0.261)
O7: at (0.641, 0.351, 1.224)
C8: at (1.533, 1.444, 0.961)
C9: at (2.830, 0.924, 0.383)
Cl10: at (3.956, 2.290, 0.198)
H11: at (-1.913, -2.639, -0.083)
H12: at (-1.003, -1.806, -1.373)
H13: at (-3.333, -1.278, -1.668)
H14: at (-2.547, 0.184, -1.027)
H15: at (1.702, 1.909, 1.927)
H16: at (1.066, 2.150, 0.280)
H17: at (3.293, 0.202, 1.048)
H18: at (2.674, 0.490, -0.598)